Computed isomers (gas phase, 298.15 K, from a machine-learned potential, ±0.2 kcal/mol)

C12H23NS:

isomer,enthalpy above the lowest of these (kcal/mol)
CC(C)(C)[C@H]1CCN[C@H]2SCCC[C@@H]21,3.5
CC(C)(C)[C@H]1CCN[C@@H]2SCCC[C@H]12,2.4
CC(C)(C)[C@H]1CCN[C@@H]2SCCC[C@@H]12,9.7
CC(C)(C)[C@H]1CCN[C@H]2SCCC[C@H]21,0.0

C6H11BFNO3S2:

isomer,enthalpy above the lowest of these (kcal/mol)
NC(=O)[C@H]1S[C@H](S)C[C@H](F)[C@H]1B(O)O,0.0
NC(=O)[C@H]1S[C@H](S)C[C@@H](F)[C@H]1B(O)O,2.9
NC(=O)[C@H]1S[C@H](S)C[C@H](F)[C@@H]1B(O)O,2.4
NC(=O)[C@H]1S[C@H](S)C[C@@H](F)[C@@H]1B(O)O,3.6